Reaction enthalpies from bond strengths, computed (isolated molecules, 298.15 K, bond dissociation enthalpies in kcal/mol, ±0.7 kcal/mol):

CCc1cccc(S(=O)(=O)NCC(=O)OC)c1 + hydrogen chloride (Cl) -> CCc1cccc(S(=O)(=O)NCC(=O)OC)c1Cl + hydrogen ([H][H]): ΔH 18.7 kcal/mol
  broken: C-H in CCc1cccc(S(=O)(=O)NCC(=O)OC)c1 114.4, Cl-H in hydrogen chloride (Cl) 103.0
  formed: C-Cl in CCc1cccc(S(=O)(=O)NCC(=O)OC)c1Cl 94.6, H-H in hydrogen ([H][H]) 104.1

BrC=CC=CC1CC1 + methane (C) -> CC=CC=CBr + cyclopropane (C1CC1): ΔH 4.6 kcal/mol
  broken: C-C in BrC=CC=CC1CC1 111.4, C-H in methane (C) 104.7
  formed: C-C in CC=CC=CBr 102.8, C-H in cyclopropane (C1CC1) 108.7

FC(F)(F)c1nccc(Cc2ccccc2)n1 + hydrogen peroxide (OO) -> Oc1ccnc(C(F)(F)F)n1 + benzyl alcohol (OCc1ccccc1): ΔH -59.3 kcal/mol
  broken: C-C in FC(F)(F)c1nccc(Cc2ccccc2)n1 89.2, O-O in hydrogen peroxide (OO) 50.1
  formed: C-O in Oc1ccnc(C(F)(F)F)n1 117.3, C-O in benzyl alcohol (OCc1ccccc1) 81.3